Stick-man cut from silicon carbide, C19H56Si17, heated, 1.5 ps at each temperature, calculated

temperature (K)  bonds left from before heating  pieces  outcome
300              100%                            1       holds its shape
700              100%                            1       holds its shape
1100             100%                            1       holds its shape
1600             100%                            1       holds its shape
2200             100%                            1       bends but holds